Distorted molecules: calculated positions (Å), relaxed positions (Å), forces (eV/Å, ±0.009) and work on the way back, half of force times distance (eV); atoms in the order of the SMILES, hydrogens last

C[Si](C)(C)[C@H]1COC1=O

atom x y z x0 y0 z0 Fx Fy Fz work
C1 -0.309 -0.835 1.675 -0.309 -0.835 1.675 -0.012 -0.007 0.011 0.000
Si2 -0.181 0.498 0.379 -0.181 0.498 0.379 -0.028 -0.041 0.027 0.000
C3 1.185 1.699 0.798 1.185 1.699 0.798 -0.007 0.011 -0.016 0.000
C4 -1.810 1.365 0.149 -1.810 1.365 0.149 -0.244 -2.475 2.450 0.000
C5 0.256 -0.336 -1.262 0.256 -0.336 -1.262 0.004 -0.033 0.014 0.000
C6 1.422 -1.334 -1.276 1.422 -1.334 -1.276 -0.021 0.003 -0.028 0.000
O7 0.487 -2.441 -1.476 0.487 -2.441 -1.476 -0.005 0.018 -0.003 0.000
C8 -0.574 -1.572 -1.540 -0.574 -1.572 -1.540 0.048 0.017 0.025 0.000
O9 -1.717 -1.842 -1.721 -1.717 -1.842 -1.721 -0.032 -0.014 -0.013 0.000
H10 -1.093 -1.551 1.420 -1.093 -1.551 1.420 0.013 0.009 0.001 0.000
H11 -0.557 -0.401 2.645 -0.557 -0.401 2.645 0.001 0.000 -0.006 0.000
H12 0.625 -1.386 1.791 0.625 -1.386 1.791 0.008 -0.008 0.001 0.000
H13 1.285 2.467 0.031 1.285 2.467 0.031 0.001 -0.001 0.007 0.000
H14 2.146 1.192 0.893 2.146 1.192 0.893 0.010 -0.005 0.003 0.000
H15 0.981 2.199 1.746 0.981 2.199 1.746 0.001 0.002 0.004 0.000
H16 -2.141 1.835 1.077 -2.141 1.835 1.077 0.004 -0.067 0.036 0.000
H17 -2.575 0.654 -0.165 -2.575 0.654 -0.165 0.007 -0.051 0.057 0.000
H18 -1.746 2.080 -0.552 -1.740 2.143 -0.613 0.245 2.630 -2.578 0.162
H19 0.240 0.376 -2.086 0.240 0.376 -2.086 0.000 0.012 -0.016 0.000
H20 2.104 -1.258 -2.119 2.104 -1.258 -2.119 0.000 0.001 0.004 0.000
H21 1.968 -1.471 -0.346 1.968 -1.471 -0.346 0.008 -0.005 0.019 0.000

Sum of the work: 0.162 eV. Energy above the relaxed shape: 0.147 eV

COC(=O)CC(=S)OCC(N)=O

atom x y z x0 y0 z0 Fx Fy Fz work
C1 0.361 -1.198 3.534 0.336 -1.195 3.533 -1.638 0.045 -0.508 0.021
O2 1.052 -0.291 2.679 1.080 -0.318 2.673 0.924 0.222 0.243 0.009
C3 0.543 -0.068 1.488 0.521 -0.096 1.485 -3.130 -1.805 -0.806 0.061
O4 -0.536 -0.601 1.136 -0.527 -0.581 1.135 2.363 1.353 0.473 0.024
C5 1.396 0.840 0.648 1.378 0.837 0.661 -1.362 1.740 1.405 0.019
C6 0.709 1.208 -0.638 0.702 1.198 -0.632 0.100 0.250 0.402 0.000
S7 0.005 2.646 -0.907 0.000 2.631 -0.925 -0.026 0.108 -0.056 0.000
O8 0.741 0.174 -1.439 0.753 0.152 -1.458 -0.002 -0.820 -1.203 0.020
C9 0.100 0.249 -2.758 0.106 0.255 -2.730 -0.739 -0.622 2.097 0.025
C10 -1.421 -0.012 -2.694 -1.392 -0.004 -2.699 2.307 0.372 -0.862 0.037
N11 -1.897 -0.474 -1.570 -1.901 -0.488 -1.550 -0.446 -0.624 2.363 0.029
O12 -2.003 0.159 -3.728 -2.030 0.182 -3.717 -1.186 0.204 -1.235 0.012
H13 -0.658 -0.807 3.724 -0.651 -0.784 3.723 0.646 -0.116 0.128 0.001
H14 0.937 -1.289 4.427 0.913 -1.257 4.448 0.322 0.084 0.417 0.002
H15 0.207 -2.168 3.062 0.238 -2.174 3.071 0.306 0.067 -0.115 0.004
H16 1.535 1.768 1.263 1.580 1.731 1.243 0.097 -0.832 -0.640 0.024
H17 2.316 0.345 0.535 2.323 0.332 0.460 1.307 -0.490 -0.471 0.025
H18 0.570 -0.513 -3.339 0.568 -0.510 -3.347 0.245 -0.375 -0.320 0.000
H19 0.246 1.216 -3.133 0.271 1.238 -3.162 0.221 1.242 -0.719 0.027
H20 -1.334 -0.497 -0.715 -1.369 -0.539 -0.695 -0.295 -0.043 -0.436 0.002
H21 -2.885 -0.626 -1.473 -2.896 -0.615 -1.515 -0.011 0.039 -0.158 0.004

Sum of the work: 0.345 eV. Energy above the relaxed shape: 0.347 eV

COC(=O)CCCl

atom x y z x0 y0 z0 Fx Fy Fz work
C1 2.124 1.126 0.564 2.254 1.121 0.696 6.379 1.528 4.448 0.704
O2 1.433 0.272 -0.171 1.442 0.325 -0.176 -3.405 0.490 -3.443 0.006
C3 0.038 0.341 0.223 0.171 0.184 0.221 5.713 -8.357 -12.344 1.048
O4 -0.229 0.612 1.230 -0.275 0.675 1.227 -4.467 5.454 13.038 0.255
C5 -0.721 -0.715 -0.652 -0.612 -0.662 -0.748 6.830 10.165 -4.928 0.878
C6 -1.928 -0.825 -0.204 -2.049 -0.803 -0.302 -13.566 2.008 3.231 0.685
Cl7 -2.841 -1.718 -1.406 -2.953 -1.801 -1.472 -1.170 -1.427 -1.161 0.163
H8 2.199 0.571 1.559 2.305 0.667 1.682 0.555 1.258 -0.547 0.056
H9 3.309 1.327 0.228 3.233 1.149 0.234 -3.187 -1.071 0.289 0.217
H10 1.848 2.170 0.858 1.840 2.121 0.786 -0.959 -0.866 -0.984 0.060
H11 -0.612 -0.054 -1.896 -0.553 -0.205 -1.736 -0.651 -2.366 3.492 0.439
H12 -0.254 -1.545 -0.727 -0.131 -1.636 -0.827 3.882 -5.294 -0.644 0.512
H13 -2.319 -1.355 0.780 -2.123 -1.291 0.664 1.816 1.403 -1.626 0.317
H14 -2.605 0.281 -0.327 -2.547 0.160 -0.248 2.228 -2.925 1.177 0.288

Sum of the work: 5.629 eV. Energy above the relaxed shape: 5.809 eV